**Calculated heats of reaction (isolated molecules, 298.15 K, ±0.02 eV)**

{"reaction": "ON=Cc1cnncn1 + ClCl = ON=Cc1ncnnc1Cl + Cl", "heat_of_reaction_ev": -1.070, "gibbs_energy_of_reaction_ev": -1.047}
{"reaction": "ON=Cc1cnncn1 + ClCl = ON=Cc1cnnc(Cl)n1 + Cl", "heat_of_reaction_ev": -1.227, "gibbs_energy_of_reaction_ev": -1.204}
{"reaction": "ON=Cc1cnncn1 + O[N+](=O)[O-] = O=[N+]([O-])c1nncc(C=NO)n1 + O", "heat_of_reaction_ev": -0.917, "gibbs_energy_of_reaction_ev": -0.861}
{"reaction": "ON=Cc1cnncn1 + [H][H] = ONCc1cnncn1", "heat_of_reaction_ev": -0.598, "gibbs_energy_of_reaction_ev": -0.231}
{"reaction": "ON=Cc1cnncn1 + O[N+](=O)[O-] = O=[N+]([O-])c1nncnc1C=NO + O", "heat_of_reaction_ev": -0.860, "gibbs_energy_of_reaction_ev": -0.798}
{"reaction": "ON=Cc1cnncn1 + C = C=NO + Cc1cnncn1", "heat_of_reaction_ev": 0.245, "gibbs_energy_of_reaction_ev": 0.138}
{"reaction": "C=CC(C)=C=O + C = C=C + CC(C)=C=O", "heat_of_reaction_ev": 0.413, "gibbs_energy_of_reaction_ev": 0.372}
{"reaction": "C=CC(C)=C=O + O = CC(=C=O)CCO", "heat_of_reaction_ev": -0.208, "gibbs_energy_of_reaction_ev": 0.256}
{"reaction": "C=CC(C)=C=O + ClCl = C=CC(=C=O)CCl + Cl", "heat_of_reaction_ev": -1.161, "gibbs_energy_of_reaction_ev": -1.141}
{"reaction": "C=CC(C)=C=O + C = C=CC + CC=C=O", "heat_of_reaction_ev": 0.323, "gibbs_energy_of_reaction_ev": 0.224}
{"reaction": "C=CC(C)=C=O + [H][H] = CCC(C)=C=O", "heat_of_reaction_ev": -1.119, "gibbs_energy_of_reaction_ev": -0.768}
{"reaction": "C=CC(C)=C=O + C=CC=C = CC(=C=O)C1CC=CCC1", "heat_of_reaction_ev": -1.505, "gibbs_energy_of_reaction_ev": -0.886}
{"reaction": "C=CC(C)=C=O + O = CC(=C=O)C(C)O", "heat_of_reaction_ev": -0.367, "gibbs_energy_of_reaction_ev": 0.097}
{"reaction": "C=CC(C)=C=O + Br = CC(=C=O)C(C)Br", "heat_of_reaction_ev": -0.676, "gibbs_energy_of_reaction_ev": -0.227}